**Geometry and vibrations, calculated (isolated molecules, Å, at the energy minimum)**

FC(F)(F)[C@H]1C[C@H]2CCO[C@H]2O1, C7H9F3O2:

Harmonic vibrations (cm^-1): 47, 58, 93, 172, 224, 277, 325, 343, 427, 508, 514, 584, 588, 621, 654, 706, 790, 843, 877, 882, 938, 964, 976, 1000, 1015, 1057, 1070, 1124, 1135, 1170, 1187, 1203, 1221, 1237, 1250, 1279, 1312, 1320, 1328, 1344, 1359, 1370, 1379, 1410, 1452, 1495, 1503, 1530, 3019, 3032, 3069, 3071, 3090, 3107, 3124, 3139, 3143
Zero-point energy: 430.4 kJ/mol
Entropy at 298.15 K (vibrations below 60 cm^-1 counted as 60): 414.2 J/(mol K)
Rotational constants (GHz): 2.015, 0.617, 0.583

21
FC(F)(F)[C@H]1C[C@H]2CCO[C@H]2O1
C 1.83 1.43 -1.30
H -0.68 -0.34 2.49
C -0.97 -0.76 -0.80
H 1.95 -0.75 0.81
O -2.18 -0.19 -0.43
F 3.10 1.39 -0.85
C 1.06 -0.25 0.44
H 0.92 0.67 1.02
H 0.05 -2.17 0.53
F 1.22 2.45 -0.69
F 1.88 1.71 -2.60
H 1.72 -0.65 -1.60
H -3.01 0.49 1.31
O -0.17 0.19 -1.50
H -1.18 -1.59 -1.46
C -1.18 -0.71 1.60
H -1.82 -1.56 1.87
C 1.16 0.11 -1.04
C -0.20 -1.12 0.50
C -2.02 0.34 0.89
H -1.50 1.30 0.84

FC(F)(F)[C@H]1C[C@H]2CCO[C@@H]2O1, C7H9F3O2:

Harmonic vibrations (cm^-1): 56, 71, 99, 140, 236, 254, 313, 327, 357, 459, 522, 577, 593, 632, 664, 683, 696, 824, 838, 883, 928, 952, 981, 996, 1036, 1084, 1109, 1159, 1170, 1181, 1183, 1199, 1216, 1224, 1236, 1287, 1298, 1312, 1319, 1336, 1372, 1414, 1420, 1430, 1444, 1506, 1509, 1531, 2950, 3035, 3065, 3072, 3079, 3087, 3113, 3136, 3147
Zero-point energy: 429.1 kJ/mol
Entropy at 298.15 K (vibrations below 60 cm^-1 counted as 60): 417.1 J/(mol K)
Rotational constants (GHz): 2.304, 0.568, 0.519

21
FC(F)(F)[C@H]1C[C@H]2CCO[C@@H]2O1
F -2.45 -1.56 -0.55
C 0.97 1.65 1.92
H -1.09 0.38 -1.43
F -1.62 -2.18 -2.45
H 1.68 0.27 -0.16
C 0.00 -0.14 0.97
C 0.64 0.62 -0.15
O 0.70 0.24 2.12
C -0.08 -0.01 -1.32
H -1.06 0.12 1.09
C -0.10 -1.49 -0.82
C 0.62 2.01 0.44
H 0.69 -2.08 -1.28
H 0.39 2.23 2.63
H 1.34 2.70 0.01
H 0.43 0.07 -2.28
F -1.42 -3.44 -0.71
H 2.03 1.81 2.12
C -1.41 -2.18 -1.13
O 0.11 -1.49 0.60
H -0.38 2.46 0.38

FC(F)(F)[C@H]1C[C@@H]2CCO[C@@H]2O1, C7H9F3O2:

Harmonic vibrations (cm^-1): 37, 66, 89, 147, 205, 248, 327, 365, 431, 509, 526, 570, 593, 628, 653, 722, 823, 842, 874, 900, 926, 949, 958, 1005, 1015, 1052, 1067, 1099, 1144, 1160, 1186, 1210, 1213, 1229, 1252, 1283, 1313, 1321, 1326, 1334, 1363, 1366, 1386, 1405, 1454, 1494, 1504, 1538, 3012, 3039, 3067, 3082, 3116, 3120, 3128, 3137, 3140
Zero-point energy: 430.4 kJ/mol
Entropy at 298.15 K (vibrations below 60 cm^-1 counted as 60): 415.9 J/(mol K)
Rotational constants (GHz): 2.082, 0.598, 0.563

21
FC(F)(F)[C@H]1C[C@@H]2CCO[C@@H]2O1
C -1.32 -1.64 -0.72
H 0.13 -0.28 1.83
H -2.99 -0.48 -0.06
F 3.05 0.38 1.55
C -0.57 0.49 -1.26
C -1.10 0.53 0.19
C 2.60 0.84 0.37
H -0.45 -2.15 -0.28
H -1.65 1.44 0.38
H 1.49 -0.90 -0.04
C 0.18 0.47 1.05
C -1.98 -0.71 0.28
H -1.98 -2.39 -1.14
H 0.36 1.44 1.52
F 2.49 2.17 0.47
O -0.90 -0.78 -1.78
O 0.83 0.69 -1.19
F 3.53 0.58 -0.55
H -0.95 1.24 -1.94
H -2.04 -1.13 1.28
C 1.28 0.18 0.04

C=C[C@H]1C(=O)NC(=O)[C@H]1C(N)=O, C7H8N2O3:

Harmonic vibrations (cm^-1): 52, 55, 78, 145, 200, 201, 232, 324, 376, 404, 422, 451, 488, 575, 591, 628, 636, 652, 682, 731, 758, 800, 830, 910, 953, 959, 1006, 1038, 1085, 1098, 1145, 1196, 1224, 1263, 1304, 1321, 1344, 1367, 1378, 1402, 1460, 1626, 1686, 1759, 1795, 1842, 3038, 3104, 3152, 3196, 3244, 3548, 3620, 3709
Zero-point energy: 401.3 kJ/mol
Entropy at 298.15 K (vibrations below 60 cm^-1 counted as 60): 432.8 J/(mol K)
Rotational constants (GHz): 1.378, 0.865, 0.640

20
C=C[C@H]1C(=O)NC(=O)[C@H]1C(N)=O
O -2.09 -2.17 0.71
H -0.82 -0.92 2.61
C 0.77 -0.91 1.21
H 0.87 -0.60 3.28
O -1.44 1.95 -1.11
H 0.46 2.56 -1.25
H 2.21 2.61 -1.25
C 1.42 0.76 -1.08
C 0.24 -0.80 2.43
C -1.18 0.81 -0.79
H -3.00 0.20 0.05
N 1.35 2.10 -1.17
H 1.84 -0.80 1.07
C 0.09 0.02 -1.06
H 0.36 -2.09 -0.51
H -0.03 -0.38 -2.08
N -2.05 -0.04 -0.15
C -1.48 -1.26 0.22
O 2.46 0.13 -1.06
C 0.01 -1.16 -0.07

C=C[C@H]1C(=O)NC(=O)[C@@H]1C(N)=O, C7H8N2O3:

Harmonic vibrations (cm^-1): 37, 58, 96, 140, 154, 182, 233, 320, 385, 422, 433, 492, 532, 572, 587, 610, 636, 657, 660, 675, 700, 769, 906, 929, 941, 975, 1010, 1026, 1056, 1141, 1174, 1196, 1219, 1237, 1282, 1323, 1338, 1370, 1382, 1389, 1460, 1635, 1695, 1773, 1794, 1844, 3032, 3060, 3152, 3177, 3244, 3547, 3619, 3696
Zero-point energy: 400.6 kJ/mol
Entropy at 298.15 K (vibrations below 60 cm^-1 counted as 60): 434.1 J/(mol K)
Rotational constants (GHz): 1.194, 0.907, 0.606

20
C=C[C@H]1C(=O)NC(=O)[C@@H]1C(N)=O
C 1.91 0.15 0.92
O -1.68 0.04 -2.27
C 0.60 0.69 0.44
N -0.11 1.58 -1.62
H 3.12 -1.44 1.55
H 0.17 -1.18 -0.58
H -0.20 2.21 -2.40
H 0.08 1.15 1.29
N -2.48 -1.43 0.03
C -0.83 0.42 -1.50
O 1.57 2.72 -0.53
H 1.40 -1.90 1.08
H -3.29 -1.68 0.57
C 0.80 1.80 -0.58
H 2.68 0.90 1.07
C -1.50 -0.75 0.67
H -2.57 -1.33 -0.97
C 2.15 -1.13 1.19
O -1.46 -0.57 1.87
C -0.36 -0.28 -0.23